Binding of pairs of molecules, calculated (gas phase, best geometry found, against the relaxed molecules far apart, ±0.004 eV)

pair: binding energy (eV), closest contact
- O=C(O)C1CC1 with CN(C)C: 0.167, H···H 2.66 Å
- BrC1=CC1 with CC(=O)O: 0.172, C···H 2.38 Å
- [SiH3]CBr with CCO: 0.199, H···O 2.39 Å
- CN=C(C)C with c1ccncc1: 0.208, N···H 2.43 Å

25
O=C(O)C1CC1 and CN(C)C, binding energy 0.167 eV
O -0.3385 -2.3274 -3.4614
C -0.5701 -2.2666 -2.2790
O -1.1792 -3.2725 -1.6131
C -0.2437 -1.1337 -1.3973
C 1.0078 -0.3558 -1.7333
C -0.3216 0.2438 -2.0155
H -1.3500 -3.9564 -2.2729
H -0.5098 -1.2320 -0.3585
H 1.5773 -0.7212 -2.5734
H 1.5605 0.0216 -0.8882
H -0.6706 1.0270 -1.3619
H -0.6439 0.2787 -3.0445
C 0.7019 2.1722 1.2092
N 0.1120 0.8505 1.3045
C -1.2400 0.9388 1.8227
C 0.9216 -0.0044 2.1522
H 0.7627 2.6731 2.1880
H 0.1049 2.7944 0.5438
H 1.7085 2.0982 0.7998
H -1.8496 1.5519 1.1602
H -1.6809 -0.0558 1.8735
H -1.2710 1.3823 2.8303
H 0.9958 0.3787 3.1822
H 0.4875 -1.0029 2.1892
H 1.9283 -0.0823 1.7432

15
BrC1=CC1 and CC(=O)O, binding energy 0.172 eV
Br 0.6049 2.2023 2.2995
C -0.9081 1.3422 1.6964
C -1.7002 0.3221 1.7704
C -2.0604 1.4140 0.7582
H -1.9967 -0.6113 2.2089
H -2.8821 2.0819 0.9933
H -1.8852 1.2293 -0.2948
C 1.9485 -1.3480 -1.8504
C 0.9275 -0.6340 -1.0199
O 0.1833 0.2291 -1.4104
O 0.9245 -1.0753 0.2515
H 1.9482 -0.9426 -2.8551
H 2.9308 -1.2377 -1.3966
H 1.7146 -2.4104 -1.8743
H 0.2502 -0.5615 0.7233

17
[SiH3]CBr and CCO, binding energy 0.199 eV
Si 0.5076 -1.3354 1.7111
C 0.0078 0.3582 2.3375
Br -1.9395 0.4425 2.4647
H -0.2053 -1.6437 0.4611
H 1.9672 -1.3692 1.4936
H 0.1479 -2.3389 2.7312
H 0.3823 0.5670 3.3354
H 0.3082 1.1478 1.6569
C -0.4047 -0.1209 -2.4462
C -0.3510 0.8999 -1.3311
O 0.9013 0.8874 -0.6481
H -1.3833 -0.1096 -2.9249
H -0.2188 -1.1198 -2.0564
H 0.3435 0.0973 -3.2093
H -1.0969 0.6764 -0.5703
H -0.5588 1.9019 -1.7147
H 1.5926 1.0591 -1.2904